**Conformers of O=C(/C=C\Cc1ccccc1)OCCl, computed (gas phase, atoms numbered as in the SMILES, hydrogens last, ±0.004 eV)**

conformer: shape, energy above the lowest (eV)
1: O1-C2-C3-C4 -11°; C3-C4-C5-C6 107°; C4-C5-C6-C7 97°; O1-C2-O12-C13 -3°; C2-O12-C13-Cl14 -85°, 0.000
2: O1-C2-C3-C4 9°; C3-C4-C5-C6 -107°; C4-C5-C6-C7 85°; O1-C2-O12-C13 0°; C2-O12-C13-Cl14 177°, 0.076